Calculated weakest bonds (isolated molecules, 298.15 K, from a machine-learned potential, ±0.02 eV)

| molecule | weakest bond | bond dissociation enthalpy (eV) |
| --- | --- | --- |
| CC(=O)C1CCCC1C(=O)OO | O-O | 1.985 |
| CCCOOC | O-O | 1.653 |
| CC(=O)OOC[Si](C)(C)C | O-O | 1.249 |
| OOCC=CCF | O-O | 1.906 |
| Nc1cccnc1O[N+](=O)[O-] | N-O | 0.460 |
| O=[N+]([O-])N1CCC(S)C1 | N-N | 2.003 |